Geometry and vibrations (calculated, gas phase, Å, at the energy minimum)

C=C(N)/C=C/C#N, C5H6N2:

13
C5H6N2
C 2.05 0.06 0.48
C 0.77 -0.31 0.31
N 0.25 -1.53 0.77
C -0.17 0.60 -0.32
C -1.50 0.41 -0.37
C -2.37 1.34 -1.01
N -3.09 2.08 -1.53
H 2.78 -0.59 0.95
H 2.37 1.05 0.19
H -0.36 -1.98 0.11
H 0.96 -2.17 1.08
H 0.25 1.49 -0.77
H -1.96 -0.45 0.11

Frequencies (harmonic, cm-1): 124, 133, 158, 269, 334, 404, 438, 527, 562, 592, 669, 763, 842, 852, 927, 982, 999, 1028, 1152, 1278, 1322, 1412, 1453, 1640, 1659, 1694, 2273, 3164, 3195, 3204, 3262, 3548, 3648
Zero-point energy: 63.6 kcal/mol
Entropy at 298.15 K (vibrations below 60 cm^-1 counted as 60): 349.1 J/(mol K)
Rotational constants (GHz): 8.735, 1.248, 1.095

C=C(N)/C=C\C#N, C5H6N2:

13
C5H6N2
C 1.85 0.97 -0.20
C 0.76 0.18 -0.06
N 0.83 -1.20 -0.08
C -0.51 0.84 0.21
C -1.74 0.31 0.34
C -2.07 -1.07 0.22
N -2.36 -2.19 0.10
H 1.76 2.04 -0.10
H 2.83 0.55 -0.40
H 0.01 -1.71 -0.38
H 1.67 -1.58 -0.48
H -0.44 1.91 0.30
H -2.58 0.96 0.53

Frequencies (harmonic, cm-1): 70, 153, 240, 287, 344, 429, 442, 466, 550, 657, 709, 750, 774, 826, 833, 980, 986, 1011, 1138, 1242, 1380, 1451, 1468, 1630, 1662, 1687, 2264, 3166, 3190, 3208, 3266, 3580, 3686
Zero-point energy: 63.7 kcal/mol
Entropy at 298.15 K (vibrations below 60 cm^-1 counted as 60): 348.2 J/(mol K)
Rotational constants (GHz): 6.077, 1.805, 1.395

C=C(N)/C=C/C(=O)O, C5H7NO2:

15
C5H7NO2
C -0.55 2.52 -0.16
C -0.64 1.24 0.23
N -1.50 0.81 1.25
C 0.24 0.24 -0.35
C 0.36 -1.02 0.08
C 1.29 -1.94 -0.61
O 1.97 -1.68 -1.57
O 1.31 -3.15 -0.02
H -1.19 3.29 0.25
H 0.19 2.81 -0.89
H -2.19 1.49 1.50
H -1.93 -0.08 1.06
H 0.85 0.56 -1.19
H -0.18 -1.41 0.93
H 1.94 -3.68 -0.52

Frequencies (harmonic, cm-1): 59, 128, 142, 187, 272, 328, 368, 500, 527, 555, 614, 651, 664, 754, 764, 844, 883, 917, 971, 1001, 1010, 1144, 1167, 1266, 1312, 1384, 1418, 1454, 1645, 1671, 1697, 1798, 3162, 3190, 3212, 3262, 3552, 3652, 3778
Zero-point energy: 74.2 kcal/mol
Entropy at 298.15 K (vibrations below 60 cm^-1 counted as 60): 374.9 J/(mol K)
Rotational constants (GHz): 5.303, 0.984, 0.833

C=C(N)/C=C\C(=O)O, C5H7NO2:

15
C5H7NO2
C 2.03 -0.39 1.56
C 1.15 -0.09 0.58
N 1.47 0.71 -0.50
C -0.17 -0.72 0.67
C -1.32 -0.58 -0.02
C -1.66 0.35 -1.11
O -1.07 1.34 -1.48
O -2.84 0.00 -1.66
H 3.02 0.04 1.58
H 1.76 -1.09 2.34
H 0.70 1.20 -0.93
H 2.30 1.26 -0.39
H -0.21 -1.46 1.45
H -2.13 -1.23 0.25
H -3.02 0.66 -2.34

Frequencies (harmonic, cm-1): 50, 76, 230, 264, 288, 381, 443, 479, 537, 600, 632, 661, 707, 756, 780, 810, 816, 843, 961, 1007, 1014, 1168, 1174, 1274, 1341, 1396, 1461, 1491, 1637, 1665, 1682, 1781, 3163, 3171, 3202, 3264, 3516, 3663, 3774
Zero-point energy: 74.6 kcal/mol
Entropy at 298.15 K (vibrations below 60 cm^-1 counted as 60): 368.5 J/(mol K)
Rotational constants (GHz): 5.074, 1.212, 0.991

C=C(N)/C=C/C(C)=O, C6H9NO:

17
C6H9NO
C -0.87 -2.57 0.06
C -0.99 -1.32 -0.41
N -2.01 -0.92 -1.27
C -0.06 -0.29 0.04
C -0.16 1.02 -0.24
C 0.80 2.04 0.22
C 1.97 1.61 1.08
O 0.65 3.21 -0.09
H -1.53 -3.36 -0.25
H -0.10 -2.80 0.79
H -1.73 -0.24 -1.96
H -2.50 -1.68 -1.70
H 0.75 -0.65 0.66
H -0.98 1.42 -0.83
H 2.55 2.49 1.33
H 2.60 0.90 0.55
H 1.62 1.13 2.00

Frequencies (harmonic, cm-1): 60, 128, 138, 151, 190, 267, 330, 382, 476, 506, 527, 585, 607, 665, 739, 832, 836, 867, 921, 996, 1005, 1022, 1048, 1148, 1268, 1286, 1324, 1398, 1415, 1452, 1480, 1489, 1641, 1663, 1693, 1731, 3048, 3120, 3162, 3167, 3183, 3188, 3260, 3559, 3660
Zero-point energy: 88.1 kcal/mol
Entropy at 298.15 K (vibrations below 60 cm^-1 counted as 60): 387.5 J/(mol K)
Rotational constants (GHz): 4.812, 0.996, 0.831

C=C(N)/C=C\C(C)=O, C6H9NO:

17
C6H9NO
C 1.16 2.78 -0.40
C 0.45 1.68 -0.04
N -0.58 1.72 0.88
C 0.90 0.40 -0.58
C 0.41 -0.85 -0.50
C -0.82 -1.39 0.12
C -0.81 -2.88 0.35
O -1.80 -0.72 0.41
H 2.02 2.68 -1.05
H 0.89 3.77 -0.05
H -1.29 1.02 0.75
H -0.94 2.64 1.06
H 1.81 0.50 -1.15
H 1.02 -1.62 -0.97
H -0.73 -3.39 -0.61
H 0.05 -3.17 0.95
H -1.73 -3.18 0.84

Frequencies (harmonic, cm-1): 44, 77, 123, 223, 261, 275, 352, 451, 465, 513, 556, 658, 687, 707, 741, 788, 790, 820, 934, 991, 1004, 1014, 1048, 1170, 1213, 1276, 1391, 1395, 1456, 1472, 1483, 1490, 1633, 1641, 1678, 1742, 3044, 3114, 3151, 3162, 3169, 3173, 3262, 3493, 3652
Zero-point energy: 88.3 kcal/mol
Entropy at 298.15 K (vibrations below 60 cm^-1 counted as 60): 382.9 J/(mol K)
Rotational constants (GHz): 4.910, 1.193, 0.987